Conformers (calculated, gas phase, atoms numbered as in the SMILES, hydrogens last, ±0.1 kcal/mol)

**O=C(O[C@@H]1CSCO1)[C@H]1CCC[C@@H]2CNCC[C@@H]2S1**

conformer: shape, relative energy (kcal/mol)
1: O1-C2-O3-C4 2°; C2-O3-C4-C5 -80°; O1-C2-C9-C10 21°; C12 on C13 axial; S19 on C18 equatorial, 0.00
2: O1-C2-O3-C4 2°; C2-O3-C4-C5 -82°; O1-C2-C9-C10 -145°; C12 on C13 axial; S19 on C18 equatorial, 2.20
3: O1-C2-O3-C4 1°; C2-O3-C4-C5 -81°; O1-C2-C9-C10 -141°; C12 on C13 axial; S19 on C18 equatorial, 2.21

**C=C[C@@H](Cc1ccccc1)N/C=C/P(C)C**

1: C1-C2-C3-C4 -135°; C2-C3-C4-C5 68°; C3-C4-C5-C6 -90°; C2-C3-N11-C12 165°; C3-N11-C12-C13 -14°, 0.00
2: C1-C2-C3-C4 102°; C2-C3-C4-C5 179°; C3-C4-C5-C6 70°; C2-C3-N11-C12 76°; C3-N11-C12-C13 -13°, 0.07
3: C1-C2-C3-C4 -135°; C2-C3-C4-C5 67°; C3-C4-C5-C6 87°; C2-C3-N11-C12 163°; C3-N11-C12-C13 150°, 0.31
4: C1-C2-C3-C4 111°; C2-C3-C4-C5 67°; C3-C4-C5-C6 93°; C2-C3-N11-C12 69°; C3-N11-C12-C13 13°, 0.38
5: C1-C2-C3-C4 106°; C2-C3-C4-C5 -72°; C3-C4-C5-C6 -78°; C2-C3-N11-C12 167°; C3-N11-C12-C13 -10°, 1.07

**C=C[C@@H](Cc1ccccc1)N/C=C\P(C)C**

1: C1-C2-C3-C4 2°; C2-C3-C4-C5 -178°; C3-C4-C5-C6 80°; C2-C3-N11-C12 -63°; C3-N11-C12-C13 -151°, 0.00
2: C1-C2-C3-C4 115°; C2-C3-C4-C5 -179°; C3-C4-C5-C6 76°; C2-C3-N11-C12 64°; C3-N11-C12-C13 150°, 0.14
3: C1-C2-C3-C4 2°; C2-C3-C4-C5 180°; C3-C4-C5-C6 75°; C2-C3-N11-C12 145°; C3-N11-C12-C13 154°, 0.69
4: C1-C2-C3-C4 118°; C2-C3-C4-C5 -178°; C3-C4-C5-C6 -100°; C2-C3-N11-C12 74°; C3-N11-C12-C13 144°, 0.77

**CC(=O)[C@@H]1CC[C@@H]2CCO[C@H]2C1**

1: C1-C2-C4-C5 -164°; C2 on C4 axial; C8 on C7 equatorial; O10 on C11 equatorial, 0.00
2: C1-C2-C4-C5 -50°; C2 on C4 axial; C8 on C7 equatorial; O10 on C11 equatorial, 0.12
3: C1-C2-C4-C5 -78°; C2 on C4 axial; C8 on C7 equatorial; O10 on C11 equatorial, 0.67
4: C1-C2-C4-C5 -89°, 4.44
5: C1-C2-C4-C5 -171°, 4.47